## Conformers (computed, gas phase, atoms numbered as in the SMILES, hydrogens last, ±0.4 kJ/mol)

### CN1CC[C@@H](OCP(C)C)[C@H]2NCO[C@@H]2C[C@H]1C#N

| conformer | shape | energy above the lowest (kJ/mol) |
| --- | --- | --- |
| 1 | C4-C5-O6-C7 -79°; C5-O6-C7-P8 -170°; O6-C7-P8-C9 -52° | 0.0 |
| 2 | C4-C5-O6-C7 -99°; C5-O6-C7-P8 170°; O6-C7-P8-C9 -54° | 8.4 |
| 3 | C4-C5-O6-C7 -136°; C5-O6-C7-P8 76°; O6-C7-P8-C9 73° | 8.4 |
| 4 | C4-C5-O6-C7 -138°; C5-O6-C7-P8 -171°; O6-C7-P8-C9 -171° | 10.3 |
| 5 | C4-C5-O6-C7 -133°; C5-O6-C7-P8 -174°; O6-C7-P8-C9 -49° | 16.1 |

### O=C(NCCl)NCCl

| conformer | shape | energy above the lowest (kJ/mol) |
| --- | --- | --- |
| 1 | O1-C2-N3-C4 13°; C2-N3-C4-Cl5 84°; O1-C2-N6-C7 14°; C2-N6-C7-Cl8 83° | 0.0 |
| 2 | O1-C2-N3-C4 -9°; C2-N3-C4-Cl5 -82°; O1-C2-N6-C7 -177°; C2-N6-C7-Cl8 -73° | 2.6 |
| 3 | O1-C2-N3-C4 174°; C2-N3-C4-Cl5 74°; O1-C2-N6-C7 -10°; C2-N6-C7-Cl8 -99° | 5.8 |

### O=C(O)Cc1cc(CF)on1

| conformer | shape | energy above the lowest (kJ/mol) |
| --- | --- | --- |
| 1 | O1-C2-O3-H12 0°; O1-C2-C4-C5 16°; C2-C4-C5-C6 -48°; C6-C7-C8-F9 102° | 0.0 |
| 2 | O1-C2-O3-H12 0°; O1-C2-C4-C5 -7°; C2-C4-C5-C6 54°; C6-C7-C8-F9 9° | 0.4 |
| 3 | O1-C2-O3-H12 -1°; O1-C2-C4-C5 123°; C2-C4-C5-C6 64°; C6-C7-C8-F9 -2° | 3.9 |
| 4 | O1-C2-O3-H12 -176°; O1-C2-C4-C5 152°; C2-C4-C5-C6 -140°; C6-C7-C8-F9 -1°; hydrogen bond O3-H···N11 1.86 Å | 8.3 |

### O=C(c1cnncn1)[C@@H]1C[C@@H]2CCNC[C@H]2C1

| conformer | shape | energy above the lowest (kJ/mol) |
| --- | --- | --- |
| 1 | O1-C2-C3-C4 -1°; O1-C2-C9-C10 105°; C10 on C11 equatorial; C17 on C16 equatorial | 0.0 |
| 2 | O1-C2-C3-C4 -3°; O1-C2-C9-C10 105°; C10 on C11 equatorial; C17 on C16 equatorial | 1.6 |
| 3 | O1-C2-C3-C4 -4°; O1-C2-C9-C10 105°; C10 on C11 equatorial; C17 on C16 equatorial | 1.7 |
| 4 | O1-C2-C3-C4 -2°; O1-C2-C9-C10 -113°; C10 on C11 equatorial; C17 on C16 equatorial | 7.9 |
| 5 | O1-C2-C3-C4 157°; O1-C2-C9-C10 117°; C10 on C11 equatorial; C17 on C16 equatorial | 20.3 |

### O=C(c1cnncn1)[C@@H]1C[C@H]2CCNC[C@@H]2C1

| conformer | shape | energy above the lowest (kJ/mol) |
| --- | --- | --- |
| 1 | O1-C2-C3-C4 2°; O1-C2-C9-C10 101°; C10 on C11 equatorial; C17 on C16 equatorial | 0.0 |
| 2 | O1-C2-C3-C4 2°; O1-C2-C9-C10 101°; C10 on C11 equatorial; C17 on C16 equatorial | 2.6 |
| 3 | O1-C2-C3-C4 2°; O1-C2-C9-C10 -124°; C10 on C11 equatorial; C17 on C16 equatorial | 7.9 |
| 4 | O1-C2-C3-C4 -159°; O1-C2-C9-C10 93°; C10 on C11 equatorial; C17 on C16 equatorial | 19.7 |
| 5 | O1-C2-C3-C4 -180°; O1-C2-C9-C10 103°; C10 on C11 equatorial; C17 on C16 equatorial | 22.7 |

### O=C(c1cnncn1)[C@@H]1C[C@H]2CCNC[C@H]2C1

| conformer | shape | energy above the lowest (kJ/mol) |
| --- | --- | --- |
| 1 | O1-C2-C3-C4 -7°; O1-C2-C9-C10 105°; C10 on C11 equatorial; C17 on C16 axial | 0.0 |
| 2 | O1-C2-C3-C4 5°; O1-C2-C9-C10 15°; C10 on C11 equatorial; C17 on C16 axial | 0.4 |
| 3 | O1-C2-C3-C4 -1°; O1-C2-C9-C10 -114°; C10 on C11 equatorial; C17 on C16 axial | 7.1 |
| 4 | O1-C2-C3-C4 -1°; O1-C2-C9-C10 99° | 16.1 |
| 5 | O1-C2-C3-C4 3°; O1-C2-C9-C10 15° | 17.4 |